Deprotonation enthalpies (computed, isolated molecules, 298.15 K, machine-learned potential, ±0.6 kcal/mol)

CCC(=O)Nc1cccc(N(C)C)c1:

{"ion_formed": "CCC(=O)[N-]c1cccc(N(C)C)c1", "atom": "N", "deprotonation_enthalpy_kcal_per_mol": 349.9}
{"ion_formed": "C[CH-]C(=O)Nc1cccc(N(C)C)c1", "atom": "C", "deprotonation_enthalpy_kcal_per_mol": 368.3}

CCC(=O)Nc1cccc(NC(C)=O)c1:

{"ion_formed": "CCC(=O)Nc1cccc([N-]C(C)=O)c1", "atom": "N", "deprotonation_enthalpy_kcal_per_mol": 344.4}
{"ion_formed": "CCC(=O)[N-]c1cccc(NC(C)=O)c1", "atom": "N", "deprotonation_enthalpy_kcal_per_mol": 344.5}
{"ion_formed": "[CH2-]C(=O)Nc1cccc(NC(=O)CC)c1", "atom": "C", "deprotonation_enthalpy_kcal_per_mol": 363.8}
{"ion_formed": "C[CH-]C(=O)Nc1cccc(NC(C)=O)c1", "atom": "C", "deprotonation_enthalpy_kcal_per_mol": 363.8}

CCC(=O)Nc1cccc(O)c1:

{"ion_formed": "CCC(=O)Nc1cccc([O-])c1", "atom": "O", "deprotonation_enthalpy_kcal_per_mol": 345.6}
{"ion_formed": "CCC(=O)[N-]c1cccc(O)c1", "atom": "N", "deprotonation_enthalpy_kcal_per_mol": 346.5}
{"ion_formed": "C[CH-]C(=O)Nc1cccc(O)c1", "atom": "C", "deprotonation_enthalpy_kcal_per_mol": 365.4}

CCC(=O)Nc1cccc(OC(C)=O)c1:

{"ion_formed": "CCC(=O)[N-]c1cccc(OC(C)=O)c1", "atom": "N", "deprotonation_enthalpy_kcal_per_mol": 342.9}
{"ion_formed": "[CH2-]C(=O)Oc1cccc(NC(=O)CC)c1", "atom": "C", "deprotonation_enthalpy_kcal_per_mol": 358.4}
{"ion_formed": "C[CH-]C(=O)Nc1cccc(OC(C)=O)c1", "atom": "C", "deprotonation_enthalpy_kcal_per_mol": 362.7}